**Calculated binding of pairs of molecules (gas phase, best geometry found, against the relaxed molecules far apart, ±0.4 kJ/mol)**

pair	energy gained on contact (kJ/mol)	closest contact
pyrrole, c1cc[nH]c1 with ammonia, N	28.3	H···N 2.04 Å

14
c1cc[nH]c1 and N, energy gained on contact 28.3 kJ/mol
C -1.982 1.127 0.590
C -1.207 2.005 -0.214
C -0.054 1.334 -0.549
N -0.102 0.092 0.019
C -1.271 -0.043 0.713
H -2.946 1.328 1.024
H -1.462 3.007 -0.512
H 0.790 1.641 -1.141
H 0.617 -0.618 -0.062
H -1.503 -0.954 1.236
N 2.075 -2.033 -0.247
H 1.820 -2.914 0.179
H 2.279 -2.229 -1.218
H 2.944 -1.744 0.182